# Computed tautomeric equilibria (gas phase, 298.15 K, machine-learned potential, ±0.03 eV)

tautomer A,tautomer B,ΔH (A to B) (eV),ΔG (A to B) (eV)
O=CCC(COC(F)(F)F)c1ccccc1,OC=CC(COC(F)(F)F)c1ccccc1,0.372,0.372